House of single atoms of Mg and O, Mg10O6, computed:

Start (Å):
Mg (-3.98, -0.03, -0.06); Mg (-2.14, 0.02, -0.01); O (-0.24, -0.03, 0.08); Mg (1.54, -0.05, -0.02); Mg (3.51, 0.05, -0.07); O (3.93, 1.29, -0.04); Mg (3.82, 3.09, -0.03); Mg (3.94, 5.09, -0.06); Mg (2.82, 6.41, 0.09); O (1.52, 7.65, 0.16); Mg (0.09, 8.98, -0.09); O (-1.19, 8.09, 0.13); O (-2.37, 6.67, 0.02); O (-3.69, 5.46, 0.03); Mg (-3.89, 3.70, -0.04); Mg (-4.08, 1.94, 0.02)

Relaxed: 2 Mg5O3
Energy released: 781 kcal/mol, ±2%

Heated to 2200 K, 1.5 ps at each temperature: Mg4O2, Mg3O2, Mg2O2 and Mg


Pair of linked rings of single atoms of Br and K, K12Br12:

Start (Å):
Br (5.72, 0.05, 0.06); K (4.64, 2.60, 0.05); Br (2.73, 4.61, -0.09); K (0.10, 5.45, -0.01); Br (-2.89, 4.95, -0.02); K (-4.80, 2.81, 0.08); Br (-5.47, 0.09, -0.01); K (-4.68, -2.72, 0.12); Br (-2.92, -4.88, 0.03); K (-0.02, -5.54, -0.00); Br (2.67, -4.63, 0.00); K (4.74, -2.81, 0.03); Br (11.38, 0.04, -0.01); K (10.46, 0.02, 2.69); Br (8.28, -0.01, 4.61); K (5.65, 0.03, 5.54); Br (2.86, 0.03, 4.97); K (0.98, -0.05, 2.76); Br (0.27, -0.06, 0.07); K (1.07, 0.08, -2.79); Br (2.93, 0.15, -4.96); K (5.75, -0.03, -5.50); Br (8.32, 0.07, -4.61); K (10.41, -0.00, -2.86)

Relaxed: K12Br12
Energy released: 106 kcal/mol, ±2%

Relaxed positions (Å):
Br (6.92, -0.07, -0.12); K (4.98, 1.83, -1.77); Br (2.82, 3.66, -0.43); K (0.61, 5.67, -0.21); Br (-1.63, 4.14, -1.53); K (-3.62, 1.97, -0.46); Br (-5.74, -0.09, 0.21); K (-3.56, -2.14, 0.65); Br (-1.50, -4.20, 1.82); K (0.72, -5.88, 0.67); Br (2.90, -3.84, 0.55); K (5.08, -1.90, 1.71); Br (11.43, 0.18, -0.10); K (9.30, -0.61, 1.91); Br (7.31, -1.74, 4.05); K (5.10, -0.45, 5.63); Br (2.88, -0.55, 3.62); K (0.71, -1.84, 1.76); Br (-1.23, -0.10, -0.06); K (0.59, 1.81, -1.82); Br (2.77, 0.72, -3.81); K (4.93, 0.95, -5.86); Br (7.18, 1.97, -4.13); K (9.24, 0.75, -2.12)

Heated to 2200 K, 1.5 ps at each temperature: K10Br10 and 2 KBr


Spiral of single atoms of Cl, Na and O, Na14Cl10O5:

Start (Å):
Cl -0.51 1.23 -0.10
Na -2.10 -0.12 0.14
Cl -1.56 -1.96 -0.15
Na 0.14 -3.06 -0.01
Cl 2.07 -2.54 0.15
Na 3.53 -1.17 -0.03
Na 3.99 0.73 -0.04
O 3.37 2.63 -0.01
Cl 1.93 4.19 -0.07
Na 0.10 4.82 -0.00
O -1.87 4.72 0.13
Cl -3.80 3.77 0.04
Na -5.11 2.19 -0.14
Na -5.66 0.40 -0.02
Cl -5.68 -1.45 -0.03
Na -5.22 -3.41 -0.02
Na -3.77 -4.99 -0.02
Na -2.19 -6.19 -0.05
O -0.39 -6.72 0.01
O 1.65 -6.82 0.02
Cl 3.69 -6.24 0.04
O 5.21 -4.96 -0.05
Cl 6.70 -3.48 -0.03
Cl 7.44 -1.68 0.02
Na 7.76 0.38 0.07
Na 7.61 2.43 -0.03
Na 6.90 4.23 0.01
Na 5.80 5.81 0.12
Cl 4.40 7.21 0.08

Relaxed: Na14Cl10O5
Energy released: 1120 kcal/mol, ±2%


Stick-man of single atoms of Br and K, K9Br9:

Start (Å):
K (1.62, 2.84, 0.06); Br (-1.61, 2.84, -0.02); K (-3.21, -0.06, -0.10); Br (-1.69, -2.77, -0.08); K (1.67, -2.73, -0.13); Br (-0.09, -6.60, 0.11); K (-0.05, -9.76, -0.00); Br (0.04, -12.98, 0.09); K (-7.57, -4.33, -0.05); Br (-4.41, -5.36, 0.10); K (4.60, -3.81, -0.12); Br (7.50, -2.31, -0.00); K (-5.47, -21.54, -0.05); Br (-3.87, -19.19, 0.06); K (-2.31, -16.63, 0.14); Br (2.35, -16.71, -0.01); K (3.80, -19.10, 0.06); Br (5.42, -21.51, -0.03)

Relaxed: K9Br9
Energy released: 1134 kJ/mol, ±2%